Computed conformers (gas phase, atoms numbered as in the SMILES, hydrogens last, ±0.4 kJ/mol):

O=C(O)[C@H]1CN1:

{"conformer": "1", "shape": "O1-C2-O3-H7 1°; O1-C2-C4-C5 -45°", "relative_energy_kj_per_mol": 0.00}
{"conformer": "2", "shape": "O1-C2-O3-H7 -1°; O1-C2-C4-C5 136°", "relative_energy_kj_per_mol": 6.84}
{"conformer": "3", "shape": "O1-C2-O3-H7 174°; O1-C2-C4-C5 117°; hydrogen bond O3-H···N6 1.98 Å", "relative_energy_kj_per_mol": 7.41}
{"conformer": "4", "shape": "O1-C2-O3-H7 1°; O1-C2-C4-C5 147°", "relative_energy_kj_per_mol": 14.63}
{"conformer": "5", "shape": "O1-C2-O3-H7 0°; O1-C2-C4-C5 -26°", "relative_energy_kj_per_mol": 14.72}

11
O=C(O)[C@H]1CN1 conformer 1, 0.00 kJ/mol
O 0.84 -1.43 0.73
C -0.01 -0.59 0.91
O -0.56 -0.34 2.11
C -0.56 0.29 -0.15
C 0.45 0.90 -1.06
N -0.40 -0.18 -1.53
H -0.14 -0.94 2.74
H -1.47 0.81 0.08
H 1.49 0.68 -0.86
H 0.23 1.87 -1.48
H 0.13 -1.05 -1.49

11
O=C(O)[C@H]1CN1 conformer 2, 6.84 kJ/mol
O 0.10 2.22 -0.76
C -0.10 1.05 -0.61
O -1.13 0.39 -1.20
C 0.72 0.15 0.24
C 0.03 -0.82 1.13
N 0.78 -1.29 -0.03
H -1.60 1.06 -1.71
H 1.65 0.60 0.56
H 0.48 -1.04 2.08
H -1.05 -0.84 1.09
H 0.13 -1.50 -0.78

11
O=C(O)[C@H]1CN1 conformer 3, 7.41 kJ/mol
O 1.51 -1.84 0.79
C 0.51 -1.28 0.44
O -0.55 -1.94 -0.05
C 0.35 0.21 0.47
C 0.14 0.93 -0.81
N -0.99 0.68 0.09
H -1.25 -1.27 -0.17
H 0.89 0.71 1.25
H 0.11 0.37 -1.73
H 0.52 1.94 -0.88
H -1.24 1.51 0.61

11
O=C(O)[C@H]1CN1 conformer 4, 14.63 kJ/mol
O 1.16 -1.06 1.82
C 0.44 -0.34 1.17
O -0.48 0.47 1.73
C 0.46 -0.28 -0.31
C -0.79 -0.02 -1.08
N 0.21 1.04 -0.93
H -0.40 0.35 2.68
H 1.20 -0.93 -0.75
H -1.70 0.16 -0.53
H -0.88 -0.51 -2.03
H 0.77 1.10 -1.77

O=C[C@H]1CN1:

{"conformer": "1", "shape": "O1-C2-C3-C4 -51°", "relative_energy_kj_per_mol": 0.00}
{"conformer": "2", "shape": "O1-C2-C3-C4 139°", "relative_energy_kj_per_mol": 5.74}

10
O=C[C@H]1CN1 conformer 1, 0.00 kJ/mol
O 0.76 -1.73 -0.66
C 1.16 -0.60 -0.47
C 0.39 0.40 0.30
C -1.03 0.59 -0.12
N -0.71 -0.09 1.13
H 2.12 -0.27 -0.89
H 0.94 1.24 0.70
H -1.37 -0.01 -0.95
H -1.48 1.56 -0.01
H -0.77 -1.10 0.97

10
O=C[C@H]1CN1 conformer 2, 5.74 kJ/mol
O -2.32 0.34 1.05
C -1.19 0.60 0.71
C -0.22 -0.40 0.20
C 0.65 -0.02 -0.95
N 1.19 -0.02 0.41
H -0.79 1.63 0.75
H -0.52 -1.43 0.29
H 0.93 -0.80 -1.63
H 0.54 0.97 -1.38
H 1.73 -0.86 0.56

O=[N+]([O-])[C@H]1CN1:

{"conformer": "1", "shape": "O1-N2-C4-C5 -48°", "relative_energy_kj_per_mol": 0.00}
{"conformer": "2", "shape": "O1-N2-C4-C5 150°", "relative_energy_kj_per_mol": 10.57}

10
O=[N+]([O-])[C@H]1CN1 conformer 1, 0.00 kJ/mol
O -0.62 1.79 0.30
N -0.15 1.18 -0.66
O 0.23 1.69 -1.70
C -0.03 -0.28 -0.55
C 0.59 -0.77 0.70
N -0.84 -0.95 0.43
H 0.12 -0.72 -1.53
H 1.18 -1.67 0.67
H 0.88 -0.02 1.41
H -1.36 -0.24 0.94

10
O=[N+]([O-])[C@H]1CN1 conformer 2, 10.57 kJ/mol
O -2.01 -0.13 -1.47
N -1.16 0.45 -0.81
O -1.03 1.66 -0.72
C -0.22 -0.41 -0.07
C 1.14 0.09 0.18
N 0.13 0.08 1.24
H -0.44 -1.45 -0.25
H 1.94 -0.65 0.19
H 1.39 1.07 -0.17
H 0.26 -0.71 1.87

[SiH3][C@H]1CN1:

{"conformer": "1", "shape": "differs in other angles", "relative_energy_kj_per_mol": 0.00}
{"conformer": "2", "shape": "differs in other angles", "relative_energy_kj_per_mol": 1.26}

11
[SiH3][C@H]1CN1 conformer 1, 0.00 kJ/mol
Si 0.92 0.39 1.11
C -0.49 -0.45 0.24
C -1.00 0.14 -1.03
N -0.25 -1.11 -1.07
H 1.74 -0.58 1.86
H 1.75 1.03 0.07
H 0.43 1.42 2.05
H -1.21 -0.99 0.83
H -0.53 1.04 -1.41
H -2.05 0.03 -1.26
H 0.70 -0.92 -1.39

11
[SiH3][C@H]1CN1 conformer 2, 1.26 kJ/mol
Si 0.54 -1.50 0.00
C -0.43 0.05 -0.35
C -0.42 1.18 0.62
N 0.43 1.25 -0.57
H -0.33 -2.51 0.63
H 1.09 -2.06 -1.24
H 1.63 -1.15 0.93
H -1.32 -0.02 -0.96
H -1.30 1.82 0.65
H 0.11 1.09 1.55
H -0.00 1.84 -1.27

c1cc([C@H]2CN2)ccn1:

{"conformer": "1", "shape": "C2-C3-C4-C5 -54°", "relative_energy_kj_per_mol": 0.00}
{"conformer": "2", "shape": "C2-C3-C4-C5 -129°", "relative_energy_kj_per_mol": 10.85}

17
c1cc([C@H]2CN2)ccn1 conformer 1, 0.00 kJ/mol
C 1.11 -0.19 -2.10
C 0.97 0.26 -0.79
C -0.25 0.05 -0.14
C -0.46 0.47 1.26
C 0.47 0.03 2.34
N 0.52 1.40 1.84
C -1.25 -0.59 -0.85
C -1.01 -0.99 -2.16
N 0.15 -0.81 -2.79
H 2.05 -0.03 -2.62
H 1.77 0.78 -0.29
H -1.50 0.60 1.55
H 0.05 -0.16 3.32
H 1.31 -0.58 2.06
H 0.06 2.03 2.49
H -2.22 -0.77 -0.40
H -1.78 -1.49 -2.73

17
c1cc([C@H]2CN2)ccn1 conformer 2, 10.85 kJ/mol
C -1.97 -0.34 1.44
C -0.61 -0.05 1.37
C 0.06 -0.26 0.16
C 1.52 0.03 0.06
C 2.04 0.86 -1.04
N 2.01 1.39 0.34
C -0.67 -0.76 -0.90
C -2.03 -1.02 -0.73
N -2.68 -0.82 0.42
H -2.51 -0.18 2.36
H -0.09 0.34 2.23
H 2.17 -0.74 0.46
H 3.03 0.68 -1.43
H 1.33 1.25 -1.75
H 1.20 2.00 0.43
H -0.20 -0.95 -1.86
H -2.62 -1.41 -1.55

c1ccc(O[C@H]2CN2)cc1:

{"conformer": "1", "shape": "C3-C4-O5-C6 11°; C4-O5-C6-C7 -153°", "relative_energy_kj_per_mol": 0.00}
{"conformer": "2", "shape": "C3-C4-O5-C6 9°; C4-O5-C6-C7 -153°", "relative_energy_kj_per_mol": 2.48}
{"conformer": "3", "shape": "C3-C4-O5-C6 -5°; C4-O5-C6-C7 89°", "relative_energy_kj_per_mol": 4.10}
{"conformer": "4", "shape": "C3-C4-O5-C6 -4°; C4-O5-C6-C7 87°", "relative_energy_kj_per_mol": 6.15}

19
c1ccc(O[C@H]2CN2)cc1 conformer 1, 0.00 kJ/mol
C 2.41 0.19 1.76
C 2.02 0.99 0.70
C 0.87 0.69 -0.05
C 0.13 -0.43 0.29
O -1.01 -0.81 -0.38
C -1.27 -0.14 -1.57
C -2.68 -0.05 -1.95
N -1.92 1.16 -1.52
C 0.51 -1.24 1.35
C 1.64 -0.93 2.08
H 3.29 0.43 2.33
H 2.60 1.87 0.44
H 0.57 1.34 -0.86
H -0.48 -0.23 -2.30
H -3.39 -0.47 -1.25
H -2.97 -0.06 -2.99
H -2.15 1.37 -0.56
H -0.10 -2.11 1.59
H 1.94 -1.57 2.90

19
c1ccc(O[C@H]2CN2)cc1 conformer 2, 2.48 kJ/mol
C -2.97 -0.43 -0.36
C -2.21 0.73 -0.38
C -0.84 0.70 -0.14
C -0.23 -0.53 0.12
O 1.11 -0.68 0.37
C 1.84 0.49 0.54
C 3.26 0.43 0.19
N 2.29 1.15 -0.67
C -0.98 -1.70 0.13
C -2.35 -1.65 -0.11
H -4.03 -0.39 -0.55
H -2.69 1.69 -0.58
H -0.26 1.61 -0.18
H 1.51 1.10 1.37
H 3.96 1.01 0.78
H 3.64 -0.48 -0.24
H 2.36 2.15 -0.52
H -0.48 -2.63 0.33
H -2.92 -2.56 -0.10

19
c1ccc(O[C@H]2CN2)cc1 conformer 3, 4.10 kJ/mol
C 1.45 -0.07 2.54
C 0.41 -0.86 2.08
C -0.06 -0.73 0.77
C 0.54 0.20 -0.08
O 0.15 0.40 -1.38
C -0.83 -0.46 -1.87
C -2.24 -0.06 -1.69
N -1.56 0.05 -3.00
C 1.59 1.00 0.37
C 2.04 0.86 1.68
H 1.81 -0.17 3.55
H -0.05 -1.58 2.73
H -0.88 -1.34 0.43
H -0.53 -1.49 -1.93
H -2.40 0.85 -1.12
H -3.03 -0.80 -1.64
H -1.28 1.02 -3.16
H 2.03 1.71 -0.31
H 2.85 1.48 2.02

19
c1ccc(O[C@H]2CN2)cc1 conformer 4, 6.15 kJ/mol
C 2.95 0.14 -0.25
C 2.02 -0.78 -0.72
C 0.65 -0.57 -0.55
C 0.22 0.59 0.09
O -1.09 0.90 0.31
C -2.03 0.02 -0.22
C -2.47 -1.16 0.55
N -3.29 0.07 0.48
C 1.14 1.52 0.56
C 2.50 1.29 0.39
H 4.01 -0.04 -0.38
H 2.36 -1.68 -1.21
H -0.05 -1.30 -0.91
H -2.03 -0.02 -1.30
H -2.02 -1.33 1.52
H -2.79 -2.04 0.01
H -4.06 -0.04 -0.17
H 0.78 2.41 1.05
H 3.21 2.02 0.75